**Calculated vibrations of N#CC/C=C\[C@@H]1C[C@@H]1C1CCC1, C11H15N (isolated molecules, harmonic)**

Harmonic vibrations (cm^-1): 22, 24, 62, 91, 122, 147, 178, 240, 303, 346, 356, 376, 413, 514, 556, 605, 645, 751, 760, 791, 818, 851, 900, 916, 928, 938, 951, 957, 975, 990, 1004, 1014, 1058, 1066, 1069, 1119, 1135, 1157, 1201, 1206, 1226, 1236, 1255, 1257, 1259, 1273, 1276, 1286, 1319, 1325, 1357, 1441, 1452, 1472, 1482, 1490, 1500, 1518, 1701, 2295, 3046, 3051, 3056, 3058, 3069, 3108, 3114, 3116, 3132, 3134, 3138, 3152, 3156, 3186, 3230
Zero-point energy: 6.368 eV
Entropy at 298.15 K (vibrations below 60 cm^-1 counted as 60): 460.6 J/(mol K)
Rotational constants (GHz): 1.585, 0.494, 0.415